Computed reaction enthalpies from bond strengths (isolated molecules, 298.15 K, bond dissociation enthalpies in kcal/mol, machine-learned potential, ±0.5 kcal/mol):

NCCC(=O)Nc1cccc(O)c1 + chloromethane (CCl) → methane (C) + NCCC(=O)Nc1ccc(Cl)c(O)c1
Broken: H-C in NCCC(=O)Nc1cccc(O)c1 114.7, C-Cl in chloromethane (CCl) 83.6
Formed: H-C in methane (C) 104.7, C-Cl in NCCC(=O)Nc1ccc(Cl)c(O)c1 97.5
ΔH = 198.3 - 202.2 = -3.9 kcal/mol

FC1CNSC1 + methane (C) → CC1CNSC1 + hydrogen fluoride (F)
Broken: C-F in FC1CNSC1 113.7, C-H in methane (C) 104.7
Formed: C-C in CC1CNSC1 87.7, F-H in hydrogen fluoride (F) 136.3
ΔH = 218.4 - 224.0 = -5.6 kcal/mol